## Bonds broken and formed, calculated (isolated molecules, 298.15 K, bond dissociation enthalpies in kJ/mol, machine-learned potential, ±1.9 kJ/mol)

O=C(O)C1OC1F + chlorine (ClCl) -> hydrogen chloride (Cl) + O=C(O)C1OC1(F)Cl: ΔH -108.3 kJ/mol
  broken: H-C in O=C(O)C1OC1F 449.6, Cl-Cl in chlorine (ClCl) 242.0
  formed: H-Cl in hydrogen chloride (Cl) 431.1, C-Cl in O=C(O)C1OC1(F)Cl 368.8

C=COC(F)(F)F + hydrogen ([H][H]) -> ethylene (C=C) + OC(F)(F)F: ΔH -68.2 kJ/mol
  broken: C-O in C=COC(F)(F)F 458.6, H-H in hydrogen ([H][H]) 435.4
  formed: C-H in ethylene (C=C) 462.1, O-H in OC(F)(F)F 500.1